Reaction energies (computed, isolated molecules, 298.15 K, from a machine-learned potential, ±0.8 kcal/mol)

{"reaction": "CC(=O)CC(=Cc1ccc(Cl)cc1)C1CC1 + O = CC(=O)CC(O)(Cc1ccc(Cl)cc1)C1CC1", "type": "addition of water to the C=C bond", "delta_h_kcal_per_mol": -12.8, "gibbs_energy_of_reaction_kcal_per_mol": -0.2, "log10_k": 0.2}
{"reaction": "CC(=O)CC(=Cc1ccc(Cl)cc1)C1CC1 + Br = CC(=O)CC(Br)(Cc1ccc(Cl)cc1)C1CC1", "type": "addition of hydrogen bromide to the C=C bond", "delta_h_kcal_per_mol": -15.7, "gibbs_energy_of_reaction_kcal_per_mol": -3.6, "log10_k": 2.6}
{"reaction": "CC(=O)CC(=Cc1ccc(Cl)cc1)C1CC1 + BrBr = CC(=O)CC(Br)(C1CC1)C(Br)c1ccc(Cl)cc1", "type": "addition of bromine to the C=C bond", "delta_h_kcal_per_mol": -24.3, "gibbs_energy_of_reaction_kcal_per_mol": -11.4, "log10_k": 8.3}
{"reaction": "CC(=O)CC(=Cc1ccc(Cl)cc1)C1CC1 + O[N+](=O)[O-] = CC(=O)CC(=Cc1ccc(Cl)cc1[N+](=O)[O-])C1CC1 + O", "type": "nitration of the aromatic ring with nitric acid", "delta_h_kcal_per_mol": -26.8, "gibbs_energy_of_reaction_kcal_per_mol": -25.1, "log10_k": 18.4}
{"reaction": "CC(=O)CC(=Cc1ccc(Cl)cc1)C1CC1 + C = C=C(CC(C)=O)C1CC1 + Cc1ccc(Cl)cc1", "type": "exchange of groups with methane", "delta_h_kcal_per_mol": 6.3, "gibbs_energy_of_reaction_kcal_per_mol": 2.6, "log10_k": -1.9}
{"reaction": "CC(=O)CC(=Cc1ccc(Cl)cc1)C1CC1 + [H][H] = CC(O)CC(=Cc1ccc(Cl)cc1)C1CC1", "type": "hydrogenation of the C=O bond", "delta_h_kcal_per_mol": -13.1, "gibbs_energy_of_reaction_kcal_per_mol": -3.7, "log10_k": 2.7}
{"reaction": "CC(=O)CC(=Cc1ccc(Cl)cc1)C1CC1 + O = CC(=O)CC(C1CC1)C(O)c1ccc(Cl)cc1", "type": "addition of water to the C=C bond", "delta_h_kcal_per_mol": -8.7, "gibbs_energy_of_reaction_kcal_per_mol": 2.8, "log10_k": -2.0}
{"reaction": "CC(=O)CC(=Cc1ccc(Cl)cc1)C1CC1 + ClCl = CC(=O)CC(=Cc1ccc(Cl)cc1Cl)C1CC1 + Cl", "type": "chlorination of the aromatic ring", "delta_h_kcal_per_mol": -28.9, "gibbs_energy_of_reaction_kcal_per_mol": -28.5, "log10_k": 20.9}
{"reaction": "CC(=O)NC(=CC1CO1)C1CC1 + O = CC(=O)NC(C1CC1)C(O)C1CO1", "type": "addition of water to the C=C bond", "delta_h_kcal_per_mol": -10.2, "gibbs_energy_of_reaction_kcal_per_mol": 1.7, "log10_k": -1.3}
{"reaction": "CC(=O)NC(=CC1CO1)C1CC1 + C = CC + O=CNC(=CC1CO1)C1CC1", "type": "exchange of groups with methane", "delta_h_kcal_per_mol": 8.6, "gibbs_energy_of_reaction_kcal_per_mol": 8.5, "log10_k": -6.2}
{"reaction": "CC(=O)NC(=CC1CO1)C1CC1 + BrBr = CC(=O)NC(Br)(C1CC1)C(Br)C1CO1", "type": "addition of bromine to the C=C bond", "delta_h_kcal_per_mol": -22.6, "gibbs_energy_of_reaction_kcal_per_mol": -9.8, "log10_k": 7.2}
{"reaction": "CC(=O)NC(=CC1CO1)C1CC1 + O = CC(=O)NC(=CC(O)CO)C1CC1", "type": "opening of the epoxide with water", "delta_h_kcal_per_mol": -23.8, "gibbs_energy_of_reaction_kcal_per_mol": -12.7, "log10_k": 9.3}
{"reaction": "CC(=O)NC(=CC1CO1)C1CC1 + C=CC=C = CC(=O)NC1(C2CC2)CC=CCC1C1CO1", "type": "Diels-Alder reaction with 1,3-butadiene", "delta_h_kcal_per_mol": -36.4, "gibbs_energy_of_reaction_kcal_per_mol": -20.3, "log10_k": 14.9}
{"reaction": "CC(=O)NC(=CC1CO1)C1CC1 + Cl = CC(=O)NC(Cl)(CC1CO1)C1CC1", "type": "addition of hydrogen chloride to the C=C bond", "delta_h_kcal_per_mol": -12.6, "gibbs_energy_of_reaction_kcal_per_mol": -1.2, "log10_k": 0.9}
{"reaction": "CC(=O)NC(=CC1CO1)C1CC1 + [H][H] = CCCC(=CC1CO1)NC(C)=O", "type": "opening of the three-membered ring with hydrogen", "delta_h_kcal_per_mol": -37.3, "gibbs_energy_of_reaction_kcal_per_mol": -29.3, "log10_k": 21.5}
{"reaction": "CC(=O)NC(=CC1CO1)C1CC1 + O = CC(=O)O + NC(=CC1CO1)C1CC1", "type": "hydrolysis of the C(=O)-N bond", "delta_h_kcal_per_mol": 0.2, "gibbs_energy_of_reaction_kcal_per_mol": -1.1, "log10_k": 0.8}
{"reaction": "CC(=O)NC=C(C(F)F)C1CC1 + Br = CC(=O)NC(Br)C(C(F)F)C1CC1", "type": "addition of hydrogen bromide to the C=C bond", "delta_h_kcal_per_mol": -11.7, "gibbs_energy_of_reaction_kcal_per_mol": 0.1, "log10_k": -0.1}
{"reaction": "CC(=O)NC=C(C(F)F)C1CC1 + O = CC(=O)NC(O)C(C(F)F)C1CC1", "type": "addition of water to the C=C bond", "delta_h_kcal_per_mol": -12.4, "gibbs_energy_of_reaction_kcal_per_mol": -0.3, "log10_k": 0.2}
{"reaction": "CC(=O)NC=C(C(F)F)C1CC1 + [H][H] = CC(=O)NCC(C(F)F)C1CC1", "type": "hydrogenation of the C=C bond", "delta_h_kcal_per_mol": -26.1, "gibbs_energy_of_reaction_kcal_per_mol": -17.2, "log10_k": 12.6}
{"reaction": "CC(=O)NC=C(C(F)F)C1CC1 + ClCl = CC(=O)NC=C(C(F)F)C1CC1Cl + Cl", "type": "chlorination of a saturated carbon", "delta_h_kcal_per_mol": -28.9, "gibbs_energy_of_reaction_kcal_per_mol": -28.4, "log10_k": 20.8}
{"reaction": "CC(=O)NC=C(C(F)F)C1CC1 + C = CC(=O)NC=CC1CC1 + CC(F)F", "type": "exchange of groups with methane", "delta_h_kcal_per_mol": 3.1, "gibbs_energy_of_reaction_kcal_per_mol": 0.8, "log10_k": -0.6}
{"reaction": "CC(=O)NC=C(C(F)F)C1CC1 + O = CC(=O)O + NC=C(C(F)F)C1CC1", "type": "hydrolysis of the C(=O)-N bond", "delta_h_kcal_per_mol": 2.9, "gibbs_energy_of_reaction_kcal_per_mol": 1.7, "log10_k": -1.3}
{"reaction": "CC(=O)NC=C(C(F)F)C1CC1 + O = CC(=O)NCC(O)(C(F)F)C1CC1", "type": "addition of water to the C=C bond", "delta_h_kcal_per_mol": -11.6, "gibbs_energy_of_reaction_kcal_per_mol": 1.2, "log10_k": -0.9}
{"reaction": "CC(=O)NC=C(C(F)F)C1CC1 + C = CC + O=CNC=C(C(F)F)C1CC1", "type": "exchange of groups with methane", "delta_h_kcal_per_mol": 10.4, "gibbs_energy_of_reaction_kcal_per_mol": 10.2, "log10_k": -7.5}
{"reaction": "CC(=O)NC=C(CF)C1CC1 + C = CC(=O)NC=CCF + CC1CC1", "type": "exchange of groups with methane", "delta_h_kcal_per_mol": 6.4, "gibbs_energy_of_reaction_kcal_per_mol": 4.1, "log10_k": -3.0}
{"reaction": "CC(=O)NC=C(CF)C1CC1 + ClCl = O=C(CCl)NC=C(CF)C1CC1 + Cl", "type": "chlorination of a saturated carbon", "delta_h_kcal_per_mol": -25.8, "gibbs_energy_of_reaction_kcal_per_mol": -24.6, "log10_k": 18.1}
{"reaction": "CC(=O)NC=C(CF)C1CC1 + O = CC(=O)O + NC=C(CF)C1CC1", "type": "hydrolysis of the C(=O)-N bond", "delta_h_kcal_per_mol": 3.6, "gibbs_energy_of_reaction_kcal_per_mol": 2.4, "log10_k": -1.7}
{"reaction": "CC(=O)NC=C(CF)C1CC1 + Br = CC(=O)NCC(Br)(CF)C1CC1", "type": "addition of hydrogen bromide to the C=C bond", "delta_h_kcal_per_mol": -13.7, "gibbs_energy_of_reaction_kcal_per_mol": -2.0, "log10_k": 1.5}
{"reaction": "CC(=O)NC=C(CF)C1CC1 + [H][H] = CCCC(=CNC(C)=O)CF", "type": "opening of the three-membered ring with hydrogen", "delta_h_kcal_per_mol": -35.5, "gibbs_energy_of_reaction_kcal_per_mol": -27.6, "log10_k": 20.2}
{"reaction": "CC(=O)NC=C(CF)C1CC1 + O = CC(=O)NCC(O)(CF)C1CC1", "type": "addition of water to the C=C bond", "delta_h_kcal_per_mol": -10.3, "gibbs_energy_of_reaction_kcal_per_mol": 1.6, "log10_k": -1.2}
{"reaction": "CC(=O)NC=C(CF)C1CC1 + O = CC(=O)NC(O)C(CF)C1CC1", "type": "addition of water to the C=C bond", "delta_h_kcal_per_mol": -13.6, "gibbs_energy_of_reaction_kcal_per_mol": -1.5, "log10_k": 1.1}
{"reaction": "CC(=O)NC=C(CF)C1CC1 + Cl = CC(=O)NCC(Cl)(CF)C1CC1", "type": "addition of hydrogen chloride to the C=C bond", "delta_h_kcal_per_mol": -12.9, "gibbs_energy_of_reaction_kcal_per_mol": -1.1, "log10_k": 0.8}
{"reaction": "CC(=O)OC(=CCC(=O)O)C1CC1 + CN = CNC(=O)CC=C(OC(C)=O)C1CC1 + O", "type": "condensation of the acid with methylamine", "delta_h_kcal_per_mol": -10.0, "gibbs_energy_of_reaction_kcal_per_mol": -9.4, "log10_k": 6.9}
{"reaction": "CC(=O)OC(=CCC(=O)O)C1CC1 + CO = COC(=O)CC=C(OC(C)=O)C1CC1 + O", "type": "esterification with methanol", "delta_h_kcal_per_mol": -5.6, "gibbs_energy_of_reaction_kcal_per_mol": -4.1, "log10_k": 3.0}
{"reaction": "CC(=O)OC(=CCC(=O)O)C1CC1 + O = CC(=O)OC(O)(CCC(=O)O)C1CC1", "type": "addition of water to the C=C bond", "delta_h_kcal_per_mol": -19.9, "gibbs_energy_of_reaction_kcal_per_mol": -8.1, "log10_k": 5.9}
{"reaction": "CC(=O)OC(=CCC(=O)O)C1CC1 + C = CC + O=COC(=CCC(=O)O)C1CC1", "type": "exchange of groups with methane", "delta_h_kcal_per_mol": 10.3, "gibbs_energy_of_reaction_kcal_per_mol": 9.3, "log10_k": -6.8}
{"reaction": "CC(=O)OC(=CCC(=O)O)C1CC1 + C = CC(=O)O + CC=C(OC(C)=O)C1CC1", "type": "exchange of groups with methane", "delta_h_kcal_per_mol": 1.9, "gibbs_energy_of_reaction_kcal_per_mol": -1.6, "log10_k": 1.2}
{"reaction": "CC(=O)OC(=CCC(=O)O)C1CC1 + O = CC(=O)O + O=C(O)CC=C(O)C1CC1", "type": "hydrolysis of the C(=O)-O bond", "delta_h_kcal_per_mol": -5.3, "gibbs_energy_of_reaction_kcal_per_mol": -6.4, "log10_k": 4.7}
{"reaction": "CC(=O)OC(=CCC(=O)O)C1CC1 + Br = CC(=O)OC(C(Br)CC(=O)O)C1CC1", "type": "addition of hydrogen bromide to the C=C bond", "delta_h_kcal_per_mol": -16.7, "gibbs_energy_of_reaction_kcal_per_mol": -5.5, "log10_k": 4.0}
{"reaction": "CC(=O)OC(=CCC(=O)O)C1CC1 + ClCl = CC(=O)OC(=CCC(=O)O)C1(Cl)CC1 + Cl", "type": "chlorination of a saturated carbon", "delta_h_kcal_per_mol": -28.3, "gibbs_energy_of_reaction_kcal_per_mol": -28.1, "log10_k": 20.6}
{"reaction": "CC(=O)OC(=C[Si](C)(C)C)C1CC1 + ClCl = CC(=O)OC(=C[Si](C)(C)CCl)C1CC1 + Cl", "type": "chlorination of a saturated carbon", "delta_h_kcal_per_mol": -26.0, "gibbs_energy_of_reaction_kcal_per_mol": -25.3, "log10_k": 18.6}
{"reaction": "CC(=O)OC(=C[Si](C)(C)C)C1CC1 + BrBr = CC(=O)OC(Br)(C1CC1)C(Br)[Si](C)(C)C", "type": "addition of bromine to the C=C bond", "delta_h_kcal_per_mol": -23.9, "gibbs_energy_of_reaction_kcal_per_mol": -10.6, "log10_k": 7.8}
{"reaction": "CC(=O)OC(=C[Si](C)(C)C)C1CC1 + ClCl = CC(=O)OC(=C[Si](C)(C)C)C1CC1Cl + Cl", "type": "chlorination of a saturated carbon", "delta_h_kcal_per_mol": -28.2, "gibbs_energy_of_reaction_kcal_per_mol": -27.0, "log10_k": 19.8}
{"reaction": "CC(=O)OC(=C[Si](C)(C)C)C1CC1 + Cl = CC(=O)OC(Cl)(C[Si](C)(C)C)C1CC1", "type": "addition of hydrogen chloride to the C=C bond", "delta_h_kcal_per_mol": -12.7, "gibbs_energy_of_reaction_kcal_per_mol": -0.5, "log10_k": 0.3}
{"reaction": "CC(=O)OC(=C[Si](C)(C)C)C1CC1 + O = CC(=O)OC(C1CC1)C(O)[Si](C)(C)C", "type": "addition of water to the C=C bond", "delta_h_kcal_per_mol": -4.9, "gibbs_energy_of_reaction_kcal_per_mol": 6.6, "log10_k": -4.8}
{"reaction": "CC(=O)OC(=C[Si](C)(C)C)C1CC1 + [H][H] = CCCC(=C[Si](C)(C)C)OC(C)=O", "type": "opening of the three-membered ring with hydrogen", "delta_h_kcal_per_mol": -36.4, "gibbs_energy_of_reaction_kcal_per_mol": -28.6, "log10_k": 21.0}
{"reaction": "CC(=O)OC(=C[Si](C)(C)C)C1CC1 + C = CC + C[Si](C)(C)C=C(OC=O)C1CC1", "type": "exchange of groups with methane", "delta_h_kcal_per_mol": 10.5, "gibbs_energy_of_reaction_kcal_per_mol": 10.1, "log10_k": -7.4}
{"reaction": "CC(=O)OC(=C[Si](C)(C)C)C1CC1 + Br = CC(=O)OC(C1CC1)C(Br)[Si](C)(C)C", "type": "addition of hydrogen bromide to the C=C bond", "delta_h_kcal_per_mol": -16.0, "gibbs_energy_of_reaction_kcal_per_mol": -4.7, "log10_k": 3.5}